Bonds broken and formed, computed (gas phase, 298.15 K, bond dissociation enthalpies in kJ/mol, ±2 kJ/mol)

N#CC1CCC(Cc2ccccc2)C1 + hydrogen ([H][H]) -> benzylcyclopentane (c1ccc(CC2CCCC2)cc1) + hydrogen cyanide (C#N); broken C-C in N#CC1CCC(Cc2ccccc2)C1 493.7, H-H in hydrogen ([H][H]) 435.4; formed C-H in benzylcyclopentane (c1ccc(CC2CCCC2)cc1) 402.3, C-H in hydrogen cyanide (C#N) 528.3; ΔH 929.1 - 930.6 = -1.5 kJ/mol

CSC1CCC(C#N)O1 + chlorine (ClCl) -> N#CC1CCC(SCCl)O1 + hydrogen chloride (Cl); broken C-H in CSC1CCC(C#N)O1 397.8, Cl-Cl in chlorine (ClCl) 242.0; formed C-Cl in N#CC1CCC(SCCl)O1 323.3, H-Cl in hydrogen chloride (Cl) 431.1; ΔH 639.8 - 754.4 = -114.6 kJ/mol

C#Cc1coc(C(=O)O)n1 + chloromethane (CCl) -> Cc1coc(C(=O)O)n1 + chloroacetylene (C#CCl); broken C-C in C#Cc1coc(C(=O)O)n1 607.4, C-Cl in chloromethane (CCl) 349.7; formed C-C in Cc1coc(C(=O)O)n1 472.8, C-Cl in chloroacetylene (C#CCl) 458.6; ΔH 957.1 - 931.4 = 25.7 kJ/mol

Brc1cc(Cc2ccccc2)n[nH]1 + hydrogen peroxide (OO) -> phenol (Oc1ccccc1) + OCc1cc(Br)[nH]n1; broken C-C in Brc1cc(Cc2ccccc2)n[nH]1 389.1, O-O in hydrogen peroxide (OO) 209.5; formed C-O in phenol (Oc1ccccc1) 465.9, C-O in OCc1cc(Br)[nH]n1 349.8; ΔH 598.6 - 815.7 = -217.1 kJ/mol